Relaxed molecules: computed positions (Å); atoms in the order of the SMILES, hydrogens last

**COCCCCC(C)=O**

23
COCCCCC(C)=O
C -1.20 1.71 -3.43
O -1.12 0.86 -2.31
C 0.23 0.61 -1.95
C 0.25 -0.28 -0.73
C -0.40 0.39 0.48
C -0.41 -0.51 1.70
C 0.95 -0.75 2.31
C 1.04 -1.82 3.37
O 1.93 -0.10 1.98
H -0.74 2.68 -3.23
H -0.72 1.26 -4.31
H -2.26 1.85 -3.65
H 0.75 0.14 -2.79
H 0.73 1.56 -1.74
H 1.28 -0.53 -0.50
H -0.28 -1.21 -0.97
H 0.14 1.31 0.72
H -1.42 0.67 0.23
H -1.03 -0.08 2.50
H -0.86 -1.48 1.48
H 2.00 -1.79 3.86
H 0.90 -2.79 2.90
H 0.24 -1.70 4.10

**Cc1ccc(C(=N)C[C@@H]2CO2)cc1**

26
Cc1ccc(C(=N)C[C@@H]2CO2)cc1
C 0.74 -1.46 -3.94
C 0.53 -0.71 -2.66
C 0.78 0.66 -2.58
C 0.61 1.36 -1.39
C 0.18 0.70 -0.24
C -0.02 1.45 1.02
N -0.42 2.67 1.08
C 0.22 0.75 2.34
C -1.06 0.28 2.98
C -1.07 -0.84 3.92
O -1.54 -1.01 2.58
C -0.07 -0.68 -0.31
C 0.10 -1.36 -1.50
H 1.70 -1.99 -3.92
H -0.04 -2.21 -4.08
H 0.75 -0.79 -4.79
H 1.13 1.19 -3.46
H 0.83 2.41 -1.35
H -0.61 3.03 0.15
H 0.68 1.48 3.01
H 0.90 -0.09 2.23
H -1.83 1.03 3.06
H -0.14 -1.35 4.14
H -1.83 -0.89 4.68
H -0.41 -1.21 0.57
H -0.12 -2.42 -1.55